Bonds broken and formed (calculated, gas phase, 298.15 K, bond dissociation enthalpies in kJ/mol, machine-learned potential, ±2 kJ/mol)

NCC=CC[SiH3] + ClCl (chlorine) -> NCC=CC([SiH3])Cl + Cl (hydrogen chloride)
Broken: C-H in NCC=CC[SiH3] 359, Cl-Cl in ClCl (chlorine) 242
Formed: C-Cl in NCC=CC([SiH3])Cl 284, H-Cl in Cl (hydrogen chloride) 431
ΔH = 601 - 715 = -114 kJ/mol

O=C(O)CC=CC[SiH3] + ClCl (chlorine) -> [SiH3]CC=CCl + O=C(O)CCl
Broken: C-C in O=C(O)CC=CC[SiH3] 406, Cl-Cl in ClCl (chlorine) 242
Formed: C-Cl in [SiH3]CC=CCl 403, C-Cl in O=C(O)CCl 317
ΔH = 648 - 720 = -72 kJ/mol